Reaction enthalpies from bond strengths, computed (gas phase, 298.15 K, bond dissociation enthalpies in kcal/mol, machine-learned potential, ±0.6 kcal/mol)

COc1ncc(OC(C)=O)cn1 + chloromethane, CCl → methane, C + COc1ncc(OC(=O)CCl)cn1
Broken: H-C in COc1ncc(OC(C)=O)cn1 98.5, C-Cl in chloromethane, CCl 83.6
Formed: H-C in methane, C 104.7, C-Cl in COc1ncc(OC(=O)CCl)cn1 75.5
ΔH = 182.1 - 180.2 = 1.9 kcal/mol

CS(=O)(=O)c1cnc(C=O)nc1 + chlorine, ClCl → CS(=O)(=O)c1cnc(C=O)nc1Cl + hydrogen chloride, Cl
Broken: C-H in CS(=O)(=O)c1cnc(C=O)nc1 107.9, Cl-Cl in chlorine, ClCl 57.8
Formed: C-Cl in CS(=O)(=O)c1cnc(C=O)nc1Cl 90.4, H-Cl in hydrogen chloride, Cl 103.0
ΔH = 165.7 - 193.4 = -27.7 kcal/mol

CS(=O)(=O)c1cnc(CN)nc1 + hydrogen fluoride, F → NCF + CS(=O)(=O)c1cncnc1
Broken: C-C in CS(=O)(=O)c1cnc(CN)nc1 95.9, F-H in hydrogen fluoride, F 136.3
Formed: C-F in NCF 113.6, C-H in CS(=O)(=O)c1cncnc1 109.5
ΔH = 232.2 - 223.1 = 9.1 kcal/mol

CS(=O)(=O)c1cnc(Cc2ccccc2)nc1 + ammonia, N → CS(=O)(=O)c1cnc(CN)nc1 + benzene, c1ccccc1
Broken: C-C in CS(=O)(=O)c1cnc(Cc2ccccc2)nc1 93.4, N-H in ammonia, N 107.2
Formed: C-N in CS(=O)(=O)c1cnc(CN)nc1 76.0, C-H in benzene, c1ccccc1 112.6
ΔH = 200.6 - 188.6 = 12.0 kcal/mol